# Bond dissociation enthalpies, computed (gas phase, 298.15 K, ±0.018 eV)

## CC(N)C1CC1

| bond | radicals formed | bond dissociation enthalpy (eV) |
| --- | --- | --- |
| C-C | [CH3] + N[CH]C1CC1 | 3.597 |
| C-N | C[CH]C1CC1 + [NH2] | 3.677 |
| C-H | C[C](N)C1CC1 + [H] | 3.939 |
| C-C | C[CH]N + [CH]1CC1 | 4.002 |
| N-H | CC([NH])C1CC1 + [H] | 4.372 |
| C-H | [CH2]C(N)C1CC1 + [H] | 4.436 |
| C-H | CC(N)[C]1CC1 + [H] | 4.645 |
| C-H | CC(N)C1[CH]C1 + [H] | 4.719 |

## CC(N)C1CO1

| bond | radicals formed | bond dissociation enthalpy (eV) |
| --- | --- | --- |
| C-C | [CH3] + N[CH]C1CO1 | 3.488 |
| C-N | C[CH]C1CO1 + [NH2] | 3.660 |
| C-H | C[C](N)C1CO1 + [H] | 3.851 |
| C-C | C[CH]N + [CH]1CO1 | 3.908 |
| N-H | CC([NH])C1CO1 + [H] | 4.384 |
| C-H | [CH2]C(N)C1CO1 + [H] | 4.444 |
| C-H | CC(N)[C]1CO1 + [H] | 4.466 |
| C-H | CC(N)C1[CH]O1 + [H] | 4.502 |

## CC(N)CC#N

| bond | radicals formed | bond dissociation enthalpy (eV) |
| --- | --- | --- |
| C-C | C[CH]N + [CH2]C#N | 3.368 |
| C-C | [CH3] + N#CC[CH]N | 3.643 |
| C-N | C[CH]CC#N + [NH2] | 3.820 |
| C-H | C[C](N)CC#N + [H] | 3.975 |
| C-H | CC(N)[CH]C#N + [H] | 4.089 |
| N-H | CC([NH])CC#N + [H] | 4.397 |
| C-H | [CH2]C(N)CC#N + [H] | 4.447 |
| C-C | [CH2]C(C)N + [C]#N | 5.323 |

## CC(N)CC(=O)O

| bond | radicals formed | bond dissociation enthalpy (eV) |
| --- | --- | --- |
| C-C | C[CH]N + [CH2]C(=O)O | 3.504 |
| C-C | [CH3] + N[CH]CC(=O)O | 3.621 |
| C-N | C[CH]CC(=O)O + [NH2] | 3.798 |
| C-H | C[C](N)CC(=O)O + [H] | 3.966 |
| C-C | [CH2]C(C)N + O=[C]O | 4.122 |
| C-H | CC(N)[CH]C(=O)O + [H] | 4.174 |
| N-H | CC([NH])CC(=O)O + [H] | 4.414 |
| C-H | [CH2]C(N)CC(=O)O + [H] | 4.445 |
| C-O | CC(N)C[C]=O + [OH] | 4.764 |
| O-H | CC(N)CC([O])=O + [H] | 4.782 |

## CC(N)CCC#N

| bond | radicals formed | bond dissociation enthalpy (eV) |
| --- | --- | --- |
| C-C | [CH3] + N#CCC[CH]N | 3.626 |
| C-C | [CH2]C(C)N + [CH2]C#N | 3.680 |
| C-C | C[CH]N + [CH2]CC#N | 3.683 |
| C-N | C[CH]CCC#N + [NH2] | 3.776 |
| C-H | C[C](N)CCC#N + [H] | 3.976 |
| C-H | CC(N)C[CH]C#N + [H] | 4.040 |
| N-H | CC([NH])CCC#N + [H] | 4.380 |
| C-H | CC(N)[CH]CC#N + [H] | 4.395 |
| C-H | [CH2]C(N)CCC#N + [H] | 4.442 |
| C-C | [CH2]CC(C)N + [C]#N | 5.275 |

## CC(N)CCO

| bond | radicals formed | bond dissociation enthalpy (eV) |
| --- | --- | --- |
| C-C | [CH3] + N[CH]CCO | 3.686 |
| C-C | C[CH]N + [CH2]CO | 3.713 |
| C-N | C[CH]CCO + [NH2] | 3.848 |
| C-C | [CH2]C(C)N + [CH2]O | 3.896 |
| C-H | C[C](N)CCO + [H] | 3.983 |
| C-H | CC(N)C[CH]O + [H] | 4.027 |
| C-O | [CH2]CC(C)N + [OH] | 4.184 |
| C-H | CC(N)[CH]CO + [H] | 4.383 |
| N-H | CC([NH])CCO + [H] | 4.384 |
| C-H | [CH2]C(N)CCO + [H] | 4.431 |
| O-H | CC(N)CC[O] + [H] | 4.641 |

## CC(N)CCl

| bond | radicals formed | bond dissociation enthalpy (eV) |
| --- | --- | --- |
| C-C | [CH3] + N[CH]CCl | 3.516 |
| C-C | C[CH]N + [CH2]Cl | 3.597 |
| C-N | C[CH]CCl + [NH2] | 3.717 |
| C-Cl | [CH2]C(C)N + [Cl] | 3.752 |
| C-H | C[C](N)CCl + [H] | 3.845 |
| C-H | CC(N)[CH]Cl + [H] | 4.270 |
| N-H | CC([NH])CCl + [H] | 4.404 |
| C-H | [CH2]C(N)CCl + [H] | 4.425 |

## CC(N)N(C)C

| bond | radicals formed | bond dissociation enthalpy (eV) |
| --- | --- | --- |
| C-N | C[CH]N + C[N]C | 3.236 |
| C-N | C[N]C(C)N + [CH3] | 3.369 |
| C-N | C[CH]N(C)C + [NH2] | 3.524 |
| C-C | [CH3] + CN(C)[CH]N | 3.573 |
| C-H | C[C](N)N(C)C + [H] | 3.969 |
| C-H | [CH2]N(C)C(C)N + [H] | 3.984 |
| N-H | CC([NH])N(C)C + [H] | 4.371 |
| C-H | [CH2]C(N)N(C)C + [H] | 4.404 |